Calculated isomers (isolated molecules, 298.15 K, from a machine-learned potential, ±1 kJ/mol):

C3H6FO4P:

isomer: relative enthalpy (kJ/mol)
- O=P(O)(O)O/C=C\CF: 1.0
- O=P(O)(O)O/C=C/CF: 0.0

C10H11NO3:

- Nc1ccc([C@@H]2O[C@H]2CC(=O)O)cc1: 1.1
- Nc1ccc([C@@H]2O[C@@H]2CC(=O)O)cc1: 0.0

C12H17ClN4OS:

- Cc1c(/N=N/[C@@H]2NCC[C@H]3CSCC[C@H]32)noc1Cl: 18.0
- Cc1c(/N=N/[C@@H]2NCC[C@@H]3CSCC[C@@H]32)noc1Cl: 5.4
- Cc1c(/N=N/[C@@H]2NCC[C@@H]3CSCC[C@H]32)noc1Cl: 0.0